Distorted molecules, calculated positions (Å) and forces (eV/Å, ±0.009). Atoms in the order of the SMILES, hydrogens last

## CC(=O)N/C=C(/C)N

Energy above the relaxed shape: 8.30 eV

C1: at (-1.61, 2.46, 0.79); force (-6.59, 4.35, -0.33)
C2: at (-0.76, 1.53, 0.22); force (13.21, 3.03, 6.64)
O3: at (0.69, 1.62, 0.69); force (-5.95, 1.75, -2.54)
N4: at (-0.97, 0.47, -0.32); force (-7.68, -6.72, -5.75)
C5: at (-0.26, -0.64, -1.03); force (-6.31, 6.33, -1.09)
C6: at (0.64, -1.00, -0.29); force (10.18, -4.91, 6.96)
C7: at (1.45, -2.09, -0.78); force (2.19, -6.72, -0.74)
N8: at (1.15, -0.73, 1.01); force (1.31, -18.69, -5.90)
H9: at (-1.39, 3.49, 0.10); force (-0.98, -2.57, 2.07)
H10: at (-2.82, 2.03, 0.56); force (3.05, 1.53, 0.21)
H11: at (-1.74, 2.75, 1.91); force (1.38, -0.92, -2.16)
H12: at (-2.03, 0.33, -0.34); force (1.65, -0.12, -0.48)
H13: at (-0.49, -0.94, -2.01); force (-0.47, 0.05, -0.61)
H14: at (1.02, -2.67, -1.59); force (0.11, 1.04, -1.33)
H15: at (1.38, -3.16, -0.21); force (-0.09, 2.59, 0.46)
H16: at (2.59, -2.10, -0.88); force (-1.70, 1.08, -0.07)
H17: at (2.01, -1.33, 1.32); force (-2.64, 1.77, -1.24)
H18: at (1.12, 0.03, 1.27); force (-0.69, 17.14, 5.89)

## O=C(/C=C\C(O)O)OC(F)(F)F

Energy above the relaxed shape: 0.63 eV

O1: at (-0.69, -0.18, -0.97); force (1.02, 2.24, 0.36)
C2: at (-0.15, 0.75, -0.40); force (-1.09, -0.47, -0.48)
C3: at (0.48, 0.72, 0.92); force (-0.25, -1.46, -0.90)
C4: at (0.76, -0.48, 1.48); force (-0.11, 2.21, -1.03)
C5: at (0.48, -1.80, 0.93); force (-1.00, -1.18, -0.60)
O6: at (1.14, -2.71, 1.70); force (1.06, 0.11, 1.54)
O7: at (-0.90, -2.09, 1.00); force (1.63, -1.69, 3.40)
O8: at (-0.11, 2.13, -0.86); force (-0.28, -2.64, 0.02)
C9: at (-0.71, 2.35, -2.06); force (-1.22, 0.02, 0.29)
F10: at (-2.05, 2.06, -2.05); force (1.49, 0.46, 0.03)
F11: at (-0.57, 3.67, -2.20); force (-0.14, -0.78, -1.13)
F12: at (-0.19, 1.62, -3.06); force (-0.12, 1.24, 0.70)
H13: at (0.70, 1.68, 1.30); force (0.44, 0.55, 0.80)
H14: at (1.28, -0.49, 2.38); force (0.79, -0.01, 1.80)
H15: at (0.83, -1.92, -0.08); force (-0.02, 0.33, -0.85)
H16: at (0.98, -3.60, 1.43); force (-0.34, -0.52, -0.44)
H17: at (-1.28, -1.77, 0.26); force (-1.85, 1.60, -3.50)